**Calculated electron affinities of radicals (gas phase, 298.15 K, from a machine-learned potential, ±0.5 kcal/mol)**

| radical | anion | electron affinity (kcal/mol) |
| --- | --- | --- |
| COc1ccc2cc([O])oc2c1 | COc1ccc2cc([O-])oc2c1 | 49.3 |
| COc1ccc2cc([S])oc2c1 | COc1ccc2cc([S-])oc2c1 | 55.2 |